Calculated deprotonation enthalpies of C=CCCC(O)F (isolated molecules, 298.15 K, machine-learned potential, ±0.4 kcal/mol):

{"ion_formed": "C=CCCC([O-])F", "atom": "O", "deprotonation_enthalpy_kcal_per_mol": 355.1}